A relaxed molecule: calculated positions (nm); atoms in the order of the SMILES, hydrogens last

atom	x (nm)	y (nm)	z (nm)
C1	-0.2103	-0.2824	0.0716
C2	-0.1604	-0.1704	0.0193
C3	-0.1996	-0.1201	-0.1163
C4	-0.0619	-0.0867	0.0951
C5	0.0768	-0.0815	0.0347
O6	0.1099	-0.1468	-0.0617
C7	0.1749	0.0142	0.0999
C8	0.1963	0.1333	0.0087
O9	0.0721	0.1990	-0.0057
C10	0.0807	0.3072	-0.0955
H11	-0.1807	-0.3170	0.1697
H12	-0.2817	-0.3426	0.0169
H13	-0.2740	-0.1848	-0.1621
H14	-0.1124	-0.1152	-0.1814
H15	-0.2409	-0.0193	-0.1092
H16	-0.0954	0.0173	0.1022
H17	-0.0507	-0.1224	0.1979
H18	0.2696	-0.0381	0.1133
H19	0.1386	0.0482	0.1968
H20	0.2707	0.2017	0.0509
H21	0.2323	0.0988	-0.0888
H22	0.1117	0.2734	-0.1948
H23	-0.0180	0.3519	-0.1019
H24	0.1520	0.3822	-0.0600

Bonds of each atom but hydrogen, with their lengths:
C1: C2 0.1333, H11 0.1082, H12 0.1082
C2: C1 0.1333, C3 0.1498, C4 0.1498
C3: C2 0.1498, H13 0.1087, H14 0.1089, H15 0.1092
C4: C2 0.1498, C5 0.1514, H16 0.1095, H17 0.1094
C5: C4 0.1514, O6 0.1210, C7 0.1518
O6: C5 0.1210
C7: C5 0.1518, C8 0.1515, H18 0.1090, H19 0.1089
C8: C7 0.1515, O9 0.1412, H20 0.1095, H21 0.1095
O9: C8 0.1412, C10 0.1409
C10: O9 0.1409, H22 0.1094, H23 0.1085, H24 0.1094

Double bonds: C1=C2, C5=O6

SMILES: C=C(C)CC(=O)CCOC